Isomers (calculated, gas phase, 298.15 K):

C4H9NO2S (±0.4 kcal/mol)

isomer	ΔH relative to the lowest isomer listed (kcal/mol)
CSCC(=O)NCO	0.0
CNC(=O)OCSC	1.4
CC(=O)O[C@H](S)CN	2.2
CC(=O)OCSCN	5.7
COCSCC(N)=O	10.0
CS(=O)(=O)C/C=C\N	21.5
CN(C=O)C[S@](C)=O	24.8
CO/C(CO)=N/CS	30.5
CS(=O)(=O)[C@H]1C[C@@H]1N	34.6
ON1CCO[C@H](S)C1	54.5
CC(C)(CS)[N+](=O)[O-]	61.8
C[S@](=O)N1CCCO1	65.6

C7H9NO4 (±0.2 kcal/mol)

isomer	ΔH relative to the lowest isomer listed (kcal/mol)
O=C1NC(=O)[C@H](CO)[C@H]1[C@H]1CO1	0.0
O=C1NC(=O)[C@H](CO)[C@H]1[C@@H]1CO1	0.5
O=C1NC(=O)[C@H](CO)[C@@H]1[C@H]1CO1	1.1
O=C1NC(=O)[C@H](CO)[C@@H]1[C@@H]1CO1	1.6

C10H9NO2 (±0.6 kcal/mol)

isomer	ΔH relative to the lowest isomer listed (kcal/mol)
N#Cc1cccc(CCC(=O)O)c1	0.0
CCOC(=O)c1cccc(C#N)c1	8.1
Cc1cccc(C(=O)OCC#N)c1	13.7
N#Cc1cccc(C(=O)CCO)c1	19.6
COCC(=O)c1cccc(C#N)c1	34.0
C#Cc1cccc(C(=O)NCO)c1	40.2
C#Cc1cccc(C(=O)OCN)c1	40.2
C#CCNC(=O)c1cccc(O)c1	44.5
C#CCOC(=O)c1cccc(N)c1	46.1
C=Cc1cccc(/C=C/[N+](=O)[O-])c1	95.3
C#Cc1cccc(CC[N+](=O)[O-])c1	108.3
C#CCCc1cccc([N+](=O)[O-])c1	111.0

C10H10O (±0.2 kcal/mol)

isomer	ΔH relative to the lowest isomer listed (kcal/mol)
C#CCC/C=C/c1ccco1	0.0
C#CCC/C=C\c1ccco1	1.4

C5H7F2NOS (±0.2 kcal/mol)

isomer	ΔH relative to the lowest isomer listed (kcal/mol)
CS/C=N/C(=O)CC(F)F	0.0
CS/C=N\C(=O)CC(F)F	4.1

C7H17N2P (±0.2 kcal/mol)

isomer	ΔH relative to the lowest isomer listed (kcal/mol)
C[P@](CN)[C@@H]1CCCCN1	0.0
C[P@](CN)[C@H]1CCCCN1	0.9